# Computed tautomeric equilibria (isolated molecules, 298.15 K, machine-learned potential, ±0.4 kcal/mol)

| tautomer A | tautomer B | ΔH (A to B) (kcal/mol) | ΔG (A to B) (kcal/mol) |
| --- | --- | --- | --- |
| CCCCC=C(O)OC | CCCCCC(=O)OC | -25.6 | -25.9 |
| C=C(O)NCCCCC | CCCCCNC(C)=O | -24.6 | -25.4 |
| CCCCCN=C(C)O | CCCCCNC(C)=O | -12.9 | -13.2 |
| CCCCC=[N+]([O-])O | CCCCC[N+](=O)[O-] | -12.0 | -12.0 |
| CCCCN=C(C)O | CCCCNC(C)=O | -13.1 | -12.9 |
| C=C(O)NCCCC | CCCCNC(C)=O | -25.0 | -25.3 |
| CN(C)CCC=C(N)O | CN(C)CCCC(N)=O | -19.6 | -19.6 |
| CN(C)CCCC(=N)O | CN(C)CCCC(N)=O | -10.9 | -11.6 |
| CN(C)CCC=CO | CN(C)CCCC=O | -4.0 | -4.8 |
| COC(O)=CCCCN | COC(=O)CCCCN | -20.7 | -22.0 |
| COC(O)=CCCCO | COC(=O)CCCCO | -24.0 | -24.1 |